## Calculated bonds broken and formed (gas phase, 298.15 K, bond dissociation enthalpies in kJ/mol, machine-learned potential, ±2 kJ/mol)

NCOC(=O)CP(=O)(O)O + ClCl -> O=C(CP(=O)(O)O)OCCl + NCl; broken C-N in NCOC(=O)CP(=O)(O)O 383.5, Cl-Cl in ClCl 242.0; formed C-Cl in O=C(CP(=O)(O)O)OCCl 343.1, N-Cl in NCl 256.4; ΔH 625.5 - 599.5 = 26.0 kJ/mol

COC(=O)CC(C(=O)O)C1CC1 + OO -> COC(=O)CC(O)C1CC1 + O=C(O)O; broken C-C in COC(=O)CC(C(=O)O)C1CC1 376.2, O-O in OO 209.5; formed C-O in COC(=O)CC(O)C1CC1 403.5, C-O in O=C(O)O 465.2; ΔH 585.7 - 868.7 = -283.0 kJ/mol